# Calculated effects of one substituent (isolated molecules)

## Length of the C#C bond

substituent,molecule,length of the C#C bond (Å)
cyano,N#CCC#CCCc1ccccc1,1.205
acetoxy,CC(=O)OCC#CCCc1ccccc1,1.206
methylsulfonyl,CS(=O)(=O)CC#CCCc1ccccc1,1.206
bromo,BrCC#CCCc1ccccc1,1.206
mercapto,SCC#CCCc1ccccc1,1.207
hydroxy,OCC#CCCc1ccccc1,1.207
carbamoyl,NC(=O)CC#CCCc1ccccc1,1.207
cyclopropyl,C(#CCC1CC1)CCc1ccccc1,1.207
methylthio,CSCC#CCCc1ccccc1,1.207
ethyl,CCCC#CCCc1ccccc1,1.207
hydroxymethyl,OCCC#CCCc1ccccc1,1.208
dimethylamino,CN(C)CC#CCCc1ccccc1,1.208

## Length of the C-C bond

substituent,molecule,length of the C-C bond (Å)
sulfooxy,CCOS(=O)(=O)O,1.505
phosphonooxy,CCOP(=O)(O)O,1.506
dimethoxyphosphoryloxy,CCOP(=O)(OC)OC,1.506
hydroxy,CCO,1.509
carboxy,CCC(=O)O,1.517
trifluoromethyl,CCC(F)(F)F,1.520
ethyl,CCCC,1.521
cyclobutyl,CCC1CCC1,1.522
cyclopropyl,CCC1CC1,1.523
dimethylphosphoryl,CCP(C)(C)=O,1.527
2-furyl,CCc1ccco1,1.527
4-pyridyl,CCc1ccncc1,1.528

## Length of the C=O bond

substituent,molecule,length of the C=O bond (Å)
nitro,O=C(CCl)C[N+](=O)[O-],1.205
bromo,O=C(CCl)CBr,1.208
methoxy,COCC(=O)CCl,1.208
mercapto,O=C(CS)CCl,1.209
hydroperoxy,O=C(CCl)COO,1.209
methyl,CCC(=O)CCl,1.210
isopropyl,CC(C)CC(=O)CCl,1.210
cyclopropyl,O=C(CCl)CC1CC1,1.210
acetamido,CC(=O)NCC(=O)CCl,1.210
hydroxy,O=C(CO)CCl,1.211
aminomethyl,NCCC(=O)CCl,1.211
hydroxymethyl,O=C(CCl)CCO,1.213